**Vibrations of S=C(Cc1ccc(Cl)cc1)C1CCC1, C12H13ClS, computed (gas phase, harmonic)**

Vibrational wavenumbers, cm⁻¹: 28, 41, 45, 60, 124, 132, 204, 218, 256, 304, 322, 375, 405, 415, 488, 530, 546, 611, 642, 679, 719, 748, 790, 821, 842, 846, 874, 908, 935, 943, 959, 965, 984, 1016, 1036, 1039, 1096, 1117, 1120, 1143, 1178, 1197, 1207, 1222, 1233, 1251, 1259, 1273, 1277, 1283, 1312, 1337, 1351, 1387, 1438, 1478, 1480, 1492, 1515, 1530, 1621, 1645, 3036, 3042, 3065, 3070, 3075, 3115, 3123, 3132, 3142, 3176, 3177, 3211, 3213
Zero-point energy: 5.943 eV
Entropy at 298.15 K (vibrations below 60 cm^-1 counted as 60): 486.0 J/(mol K)
Rotational constants (GHz): 1.000, 0.287, 0.256